Reaction thermochemistry, computed (gas phase, 298.15 K, ±0.8 kcal/mol)

reaction: ΔH (kcal/mol)
- CN(C=O)C([SiH3])Cl + Cl (hydrogen chloride) = CN(C=O)C[SiH3] + ClCl (chlorine): 31.2
- CN(C)C=O (N,N-dimethylformamide) + Cc1ccc(C#N)cc1 = CN(C=O)Cc1ccc(C#N)cc1 + C (methane): -3.7
- CN(Cc1ccc(C(F)(F)F)cc1)C(=O)O + O (water) = CN(C=O)Cc1ccc(C(F)(F)F)cc1 + OO (hydrogen peroxide): 81.9